Computed conformers (isolated molecules, atoms numbered as in the SMILES, hydrogens last, ±0.004 eV)

CC(=O)c1scc(F)c1OCc1cnnc(S(C)(=O)=O)n1:

conformer	shape	ΔE (eV)
1	C1-C2-C4-S5 -11°; C7-C9-O10-C11 -76°; C9-O10-C11-C12 -75°; O10-C11-C12-C13 -95°; N15-C16-S17-C18 -5°	0.000
2	C1-C2-C4-S5 178°; C7-C9-O10-C11 -50°; C9-O10-C11-C12 -51°; O10-C11-C12-C13 119°; N15-C16-S17-C18 -8°	0.051
3	C1-C2-C4-S5 -176°; C7-C9-O10-C11 49°; C9-O10-C11-C12 50°; O10-C11-C12-C13 -124°; N15-C16-S17-C18 15°	0.051
4	C1-C2-C4-S5 -2°; C7-C9-O10-C11 -45°; C9-O10-C11-C12 -148°; O10-C11-C12-C13 14°; N15-C16-S17-C18 -1°	0.090

C=C[C@]1(SC)C[C@H]2OC[C@@]2(C#N)C[C@H]1[N+](=O)[O-]:

conformer	shape	ΔE (eV)
1	C1-C2-C3-S4 26°; C2-C3-S4-C5 54°; C13-C14-N15-O16 -163°	0.000
2	C1-C2-C3-S4 114°; C2-C3-S4-C5 -76°; C13-C14-N15-O16 -141°	0.001
3	C1-C2-C3-S4 -107°; C2-C3-S4-C5 63°; C13-C14-N15-O16 -128°	0.001
4	C1-C2-C3-S4 -120°; C2-C3-S4-C5 53°; C13-C14-N15-O16 -152°	0.025
5	C1-C2-C3-S4 110°; C2-C3-S4-C5 -66°; C13-C14-N15-O16 -131°	0.054

OC[C@H](Br)S[C@@H]1CSc2scnc21:

conformer	shape	ΔE (eV)
1	H14-O1-C2-C3 -92°; O1-C2-C3-Br4 -169°; C2-C3-S5-C6 -73°; C3-S5-C6-C7 -136°; hydrogen bond O1-H···N12 1.90 Å	0.000
2	H14-O1-C2-C3 61°; O1-C2-C3-Br4 -60°; C2-C3-S5-C6 -169°; C3-S5-C6-C7 -174°	0.006
3	H14-O1-C2-C3 -56°; O1-C2-C3-Br4 -169°; C2-C3-S5-C6 -162°; C3-S5-C6-C7 -175°	0.019
4	H14-O1-C2-C3 -77°; O1-C2-C3-Br4 -177°; C2-C3-S5-C6 63°; C3-S5-C6-C7 76°; hydrogen bond O1-H···N12 2.16 Å	0.044
5	H14-O1-C2-C3 29°; O1-C2-C3-Br4 -175°; C2-C3-S5-C6 -131°; C3-S5-C6-C7 -169°; hydrogen bond O1-H···N12 2.05 Å	0.091

COC[C@H]1CC[C@@H](C2CC2)C1=O:

conformer	shape	ΔE (eV)
1	C1-O2-C3-C4 -174°; O2-C3-C4-C5 -53°; C6-C7-C8-C9 86°	0.000
2	C1-O2-C3-C4 -175°; O2-C3-C4-C5 -55°; C6-C7-C8-C9 -155°	0.003
3	C1-O2-C3-C4 -175°; O2-C3-C4-C5 -56°; C6-C7-C8-C9 158°	0.023
4	C1-O2-C3-C4 178°; O2-C3-C4-C5 65°; C6-C7-C8-C9 -92°	0.031
5	C1-O2-C3-C4 179°; O2-C3-C4-C5 63°; C6-C7-C8-C9 89°	0.038

C1C[C@H]2CCNC[C@]23CNC[C@H]3C1:

conformer	shape	ΔE (eV)
1	C4 on C3 equatorial; C7 on C8 axial; C9 on C8 equatorial; C11 on C12 equatorial; C2 on C3 axial; C9 on C8 axial; C12 on C8 equatorial	0.000
2	differs in other angles	0.260

C1C[C@H]2CCNC[C@]23CNC[C@@H]3C1:

conformer	shape	ΔE (eV)
1	differs in other angles	0.000
2	differs in other angles	0.072
3	differs in other angles	0.158
4	differs in other angles	0.210